Conformers of O=C(N[C@H]1C[C@H]2CCCC[C@H]2O1)[C@@H]1S[C@@H]2CNCC[C@@H]21, calculated (gas phase, atoms numbered as in the SMILES, hydrogens last, from a machine-learned potential, ±0.004 eV)

{"conformer": "1", "shape": "O1-C2-N3-C4 -7°; C2-N3-C4-C5 157°; O1-C2-C13-S14 -170°", "delta_e_ev": 0.000}
{"conformer": "2", "shape": "O1-C2-N3-C4 -13°; C2-N3-C4-C5 155°; O1-C2-C13-S14 174°", "delta_e_ev": 0.040}
{"conformer": "3", "shape": "O1-C2-N3-C4 -5°; C2-N3-C4-C5 71°; O1-C2-C13-S14 175°", "delta_e_ev": 0.119}
{"conformer": "4", "shape": "O1-C2-N3-C4 -13°; C2-N3-C4-C5 147°; O1-C2-C13-S14 -180°", "delta_e_ev": 0.155}
{"conformer": "5", "shape": "O1-C2-N3-C4 -15°; C2-N3-C4-C5 156°; O1-C2-C13-S14 173°", "delta_e_ev": 0.168}